**Bond dissociation enthalpies, calculated (isolated molecules, 298.15 K, from a machine-learned potential, ±0.6 kcal/mol)**

**FCNc1cccc(Cc2ccccc2)c1**

bond: radicals formed, bond dissociation enthalpy (kcal/mol)
C-H: FCNc1cc[c]c(Cc2ccccc2)c1 + [H], 113.6
C-H: FCNc1[c]ccc(Cc2ccccc2)c1 + [H], 113.5
C-H: FCNc1[c]c(Cc2ccccc2)ccc1 + [H], 113.1
C-H: FCNc1cccc(Cc2cc[c]cc2)c1 + [H], 112.8
C-H: FCNc1cccc(Cc2[c]cccc2)c1 + [H], 112.8
C-H: FCNc1c[c]cc(Cc2ccccc2)c1 + [H], 112.5
C-H: FCNc1cccc(Cc2c[c]ccc2)c1 + [H], 112.4
C-F: [F] + [CH2]Nc1cccc(Cc2ccccc2)c1, 109.4
C-N: [NH]CF + [c]1cccc(Cc2ccccc2)c1, 102.2
C-H: F[CH]Nc1cccc(Cc2ccccc2)c1 + [H], 98.6
N-H: FC[N]c1cccc(Cc2ccccc2)c1 + [H], 91.9
C-C: FCNc1c[c]ccc1 + [CH2]c1ccccc1, 90.9
C-C: [CH2]c1cccc(NCF)c1 + [c]1ccccc1, 90.8
C-H: FCNc1cccc([CH]c2ccccc2)c1 + [H], 83.2
C-N: [CH2]F + [NH]c1cccc(Cc2ccccc2)c1, 80.6

**FCNc1cccc(Cl)c1**

C-H: FCNc1cc[c]c(Cl)c1 + [H], 115.4
C-H: FCNc1[c]c(Cl)ccc1 + [H], 114.7
C-H: FCNc1[c]ccc(Cl)c1 + [H], 113.6
C-H: FCNc1c[c]cc(Cl)c1 + [H], 112.8
C-F: [F] + [CH2]Nc1cccc(Cl)c1, 109.1
C-N: [NH]CF + Clc1c[c]ccc1, 102.1
C-H: F[CH]Nc1cccc(Cl)c1 + [H], 98.8
C-Cl: FCNc1c[c]ccc1 + [Cl], 96.9
N-H: FC[N]c1cccc(Cl)c1 + [H], 92.7
C-N: [CH2]F + [NH]c1cccc(Cl)c1, 81.3